## Calculated electron affinities of radicals (gas phase, 298.15 K, from a machine-learned potential, ±2 kJ/mol)

| radical | anion | electron affinity (kJ/mol) |
| --- | --- | --- |
| CSCC([O])CCO | CSCC([O-])CCO | 274 |
| CSCC(O)CC[O] | CSCC(O)CC[O-] | 245 |
| CSCC([O])CF | CSCC([O-])CF | 252 |
| CSCC([O])CN(C)C | CSCC([O-])CN(C)C | 210 |
| CSCC(O)C[S] | CSCC(O)C[S-] | 250 |
| CSCC([O])CSC | CSCC([O-])CSC | 245 |
| CSCC([O])C[N+](=O)[O-] | CSCC([O-])C[N+](=O)[O-] | 289 |
| N#CCC([O])CBr | N#CCC([O-])CBr | 304 |
| N#C[CH]C(O)CC(=O)O | N#C[CH-]C(O)CC(=O)O | 232 |
| N#CCC(O)[CH]C(=O)O | N#CCC(O)[CH-]C(=O)O | 258 |
| N#CCC(O)CC([O])=O | N#CCC(O)CC(=O)[O-] | 413 |
| N#C[CH]C(O)CC(N)=O | N#C[CH-]C(O)CC(N)=O | 209 |
| N#CCC([O])CC(N)=O | N#CCC([O-])CC(N)=O | 328 |
| N#CCC(O)[CH]C(N)=O | N#CCC(O)[CH-]C(N)=O | 226 |
| N#CCC(O)CC([NH])=O | N#CCC(O)CC([NH-])=O | 354 |
| N#C[CH]C(O)CC1CC1 | N#C[CH-]C(O)CC1CC1 | 187 |
| N#CCC([O])CC1CC1 | N#CCC([O-])CC1CC1 | 257 |
| N#C[CH]C(O)CCO | N#C[CH-]C(O)CCO | 209 |
| N#CCC([O])CCO | N#CCC([O-])CCO | 306 |
| N#C[CH]C(O)CCl | N#C[CH-]C(O)CCl | 201 |
| N#CCC([O])CCl | N#CCC([O-])CCl | 297 |